Tautomers, computed (isolated molecules, 298.15 K, ±1.9 kJ/mol)

| tautomer A | tautomer B | ΔH (A to B) (kJ/mol) | ΔG (A to B) (kJ/mol) | B at equilibrium (%) |
| --- | --- | --- | --- | --- |
| CN(C)c1ccc(S)o1 | CN(C)C1=CCC(=S)O1 | 9 | 11 | 1 |
| COC(=O)c1ccc(C)o1 | C=C1C=CC(C(=O)OC)O1 | 79 | 80 | <1 |
| COC(=O)c1ccc(C)o1 | C=c1ccc(=C(O)OC)o1 | 155 | 156 | <1 |
| COC(=O)c1ccc(Cc2ccccc2)o1 | COC(O)=c1ccc(=Cc2ccccc2)o1 | 132 | 132 | <1 |
| COC(=O)c1ccc(Cc2ccccc2)o1 | COC(=O)C1C=CC(=Cc2ccccc2)O1 | 56 | 57 | <1 |